## Bonds broken and formed, computed (gas phase, 298.15 K, bond dissociation enthalpies in kcal/mol, ±0.5 kcal/mol)

O=[N+]([O-])c1cnc(Br)cn1 + [H][H] → O=[NH+][O-] + Brc1cnccn1: ΔH -10.8 kcal/mol
  broken: N-C in O=[N+]([O-])c1cnc(Br)cn1 64.3, H-H in [H][H] 104.1
  formed: N-H in O=[NH+][O-] 70.4, C-H in Brc1cnccn1 108.8

N#Cc1nccc(CO)n1 + S → OCc1ccnc(S)n1 + C#N: ΔH 1.7 kcal/mol
  broken: C-C in N#Cc1nccc(CO)n1 124.6, S-H in S 90.9
  formed: C-S in OCc1ccnc(S)n1 87.5, C-H in C#N 126.3